Vibrations, computed (isolated molecules, harmonic)

**COCC(N)=O, C3H7NO2**

Frequencies (harmonic, cm-1): 61, 95, 210, 226, 285, 379, 477, 541, 562, 680, 897, 1016, 1040, 1106, 1167, 1190, 1239, 1260, 1371, 1423, 1479, 1500, 1502, 1520, 1612, 1776, 3006, 3015, 3058, 3068, 3149, 3607, 3750
Zero-point energy: 2.930 eV
Entropy at 298.15 K (vibrations below 60 cm^-1 counted as 60): 348.6 J/(mol K)
Rotational constants (GHz): 9.138, 2.084, 1.734

**C[C@@H]1CNCN1P(C)C, C6H15N2P**

Frequencies (harmonic, cm-1): 39, 53, 113, 178, 204, 213, 236, 252, 264, 293, 329, 388, 440, 471, 679, 687, 713, 766, 819, 857, 863, 888, 913, 935, 960, 978, 1020, 1062, 1068, 1104, 1140, 1154, 1197, 1223, 1307, 1314, 1324, 1333, 1336, 1381, 1397, 1410, 1462, 1467, 1474, 1478, 1482, 1489, 1503, 1504, 1533, 2994, 3012, 3024, 3027, 3029, 3056, 3098, 3105, 3110, 3113, 3116, 3118, 3122, 3131, 3507
Zero-point energy: 5.781 eV
Entropy at 298.15 K (vibrations below 60 cm^-1 counted as 60): 429.1 J/(mol K)
Rotational constants (GHz): 2.171, 0.981, 0.876